Calculated length of the C=O bond by substituent (gas phase):

substituent	molecule	length of the C=O bond (Å)
trifluoromethoxy	CN(C)NC(=O)NOC(F)(F)F	1.203
ethynyl	C#CNC(=O)NN(C)C	1.207
methylthio	CSNC(=O)NN(C)C	1.212
H	CN(C)NC(N)=O	1.215
cyclopropyl	CN(C)NC(=O)NC1CC1	1.216
carboxymethyl	CN(C)NC(=O)NCC(=O)O	1.216
cyclobutyl	CN(C)NC(=O)NC1CCC1	1.218

substituent	molecule	length of the C=O bond (Å)
H	C=CNC(N)=O	1.212
bromo	C=CNC(=O)NBr	1.212
methyl	C=CNC(=O)NC	1.215
4-fluorophenyl	C=CNC(=O)Nc1ccc(F)cc1	1.215
dimethylphosphino	C=CNC(=O)NP(C)C	1.215
amino	C=CNC(=O)NN	1.215